Calculated heats of reaction (gas phase, 298.15 K, machine-learned potential, ±0.8 kcal/mol):

reaction	type	ΔH (kcal/mol)
N#CCCc1cccc(C(N)=O)c1 + water (O) = NC(=O)CCc1cccc(C(N)=O)c1	addition of water to the C≡N bond	-17.7
CSC=CC=O + 1,3-butadiene (C=CC=C) = CSC1CC=CCC1C=O	Diels-Alder reaction with 1,3-butadiene	-34.9
Cc1nc2ccc(CN)cc2n1C + chlorine (ClCl) = Cc1nc2cc(Cl)c(CN)cc2n1C + hydrogen chloride (Cl)	chlorination of the aromatic ring	-29.9
CP(C)c1cc(C(=O)NC2CCNc3cnoc32)ncn1 + chlorine (ClCl) = CP(C)c1cc(C(=O)NC2CC(Cl)Nc3cnoc32)ncn1 + hydrogen chloride (Cl)	chlorination of a saturated carbon	-32.6
C#Cc1cc(C2CC2)oc1F + methane (C) = acetylene (C#C) + Cc1cc(C2CC2)oc1F	exchange of groups with methane	7.3
N#Cc1ccc(CC(=O)C=C(O)C(F)(F)F)cc1 + methane (C) = CCc1ccc(C#N)cc1 + O=CC=C(O)C(F)(F)F	exchange of groups with methane	8.9
Cc1ccc(C=C(O)C[N+](=O)[O-])cc1 + hydrogen ([H][H]) = Cc1ccc(CC(O)C[N+](=O)[O-])cc1	hydrogenation of the C=C bond	-24.4
CCC(CO)NC(=O)c1ccccc1 + chlorine (ClCl) = CCC(Cl)(CO)NC(=O)c1ccccc1 + hydrogen chloride (Cl)	chlorination of a saturated carbon	-31.7
CC(=O)Nc1ccc(C(=O)O)cc1 + chlorine (ClCl) = CC(=O)Nc1ccc(C(=O)O)cc1Cl + hydrogen chloride (Cl)	chlorination of the aromatic ring	-29.8
CC(C)c1ccc2nc([N+](=O)[O-])[nH]c2c1 + chlorine (ClCl) = CC(C)c1cc(Cl)c2nc([N+](=O)[O-])[nH]c2c1 + hydrogen chloride (Cl)	chlorination of the aromatic ring	-27.6
C=C(C=COc1ccccc1)c1ccncc1 + nitric acid (O[N+](=O)[O-]) = C=C(C=COc1ccccc1[N+](=O)[O-])c1ccncc1 + water (O)	nitration of the aromatic ring with nitric acid	-24.9